# Computed tautomeric equilibria (gas phase, 298.15 K, ±0.018 eV)

| tautomer A | tautomer B | ΔH (A to B) (eV) | ΔG (A to B) (eV) |
| --- | --- | --- | --- |
| N#CCC=C=CCC=O | N#CCC=C=CC=CO | 0.192 | 0.195 |
| NCCC=C=CO | NCCC=CC=O | -1.121 | -1.105 |
| O=CCC=C=C[N+](=O)[O-] | O=[N+]([O-])C=C=CC=CO | 0.073 | 0.131 |
| O=CCC=C=C[N+](=O)[O-] | [O-][N+](O)=C=C=CC=CO | 1.348 | 1.330 |
| O=CCC=C=C[N+](=O)[O-] | O=CCC=C=C=[N+]([O-])O | 1.270 | 1.233 |
| O=[N+]([O-])CC=C=CCO | [O-][N+](O)=CC=C=CCO | 0.301 | 0.286 |